## Calculated bond strengths of OCC1CCN(CO)C1 (gas phase, 298.15 K, machine-learned potential, ±0.5 kcal/mol)

| bond | radicals formed | bond dissociation enthalpy (kcal/mol) |
| --- | --- | --- |
| C-N | OCC1CC[N]C1 + [CH2]O | 81.3 |
| C-C | [CH2]O + OCN1C[CH]CC1 | 86.4 |
| C-O | [CH2]N1CCC(CO)C1 + [OH] (hydroxyl radical) | 91.1 |
| C-H | OCC1[CH]N(CO)CC1 + [H] (hydrogen atom) | 92.0 |
| C-H | OCC1C[CH]N(CO)C1 + [H] (hydrogen atom) | 93.3 |
| C-H | O[CH]C1CCN(CO)C1 + [H] (hydrogen atom) | 93.8 |
| C-H | O[CH]N1CCC(CO)C1 + [H] (hydrogen atom) | 95.6 |
| C-O | [OH] (hydroxyl radical) + [CH2]C1CCN(CO)C1 | 96.5 |
| C-H | OCC1[CH]CN(CO)C1 + [H] (hydrogen atom) | 98.4 |
| C-H | OC[C]1CCN(CO)C1 + [H] (hydrogen atom) | 99.0 |
| O-H | [O]CN1CCC(CO)C1 + [H] (hydrogen atom) | 105.1 |
| O-H | [O]CC1CCN(CO)C1 + [H] (hydrogen atom) | 106.3 |